Enthalpies of isomers (calculated, gas phase, 298.15 K)

C6H8OS (±0.4 kcal/mol)

isomer,relative enthalpy (kcal/mol)
C=CCC(=O)/C=C\S,0.0
CS/C=C/C=C/C=O,1.6
C#CC/C(O)=C/SC,24.0
S/C=C\C=C\[C@@H]1CO1,25.7
CSC=C=C[C@@H]1CO1,42.1
SCC=C=C[C@@H]1CO1,43.0
C=CC=C=C[S@@](C)=O,43.4
C#CC/C=C/[S@@](C)=O,45.0

C6H10F3NO2 (±0.5 kcal/mol)

isomer,relative enthalpy (kcal/mol)
CC(=O)NCCCOC(F)(F)F,0.0
CN(C)COC(=O)CC(F)(F)F,14.5
CN(C)CC(=O)COC(F)(F)F,31.8

C13H18BrF3O3S (±0.3 kcal/mol)

isomer,relative enthalpy (kcal/mol)
O=C(O)[C@@H]1CCC[C@@H]2SCCCC[C@]2(Br)[C@@H]1OC(F)(F)F,0.0
O=C(O)[C@@H]1CCC[C@@H]2SCCCC[C@@]2(Br)[C@H]1OC(F)(F)F,0.7
O=C(O)[C@@H]1CCC[C@@H]2SCCCC[C@]2(Br)[C@H]1OC(F)(F)F,1.0
O=C(O)[C@@H]1CCC[C@@H]2SCCCC[C@@]2(Br)[C@@H]1OC(F)(F)F,6.3

C11H15ClN6OS (±0.3 kcal/mol)

isomer,relative enthalpy (kcal/mol)
CC[C@@H]1Cc2c[nH]nc2[C@@]1(NC)[C@@H](Cl)Oc1nnsn1,0.0
CC[C@@H]1Cc2c[nH]nc2[C@@]1(NC)[C@H](Cl)Oc1nnsn1,0.6
CC[C@@H]1Cc2c[nH]nc2[C@]1(NC)[C@H](Cl)Oc1nnsn1,1.4
CC[C@@H]1Cc2c[nH]nc2[C@]1(NC)[C@@H](Cl)Oc1nnsn1,3.4

C11H16N2O2 (±0.2 kcal/mol)

isomer,relative enthalpy (kcal/mol)
COCC/N=C(\Cc1ccncc1)OC,0.0
COCC/N=C(/Cc1ccncc1)OC,4.4

C9H10BrNO (±0.2 kcal/mol)

isomer,relative enthalpy (kcal/mol)
O/N=C(\Br)CCc1ccccc1,0.0
O/N=C(/Br)CCc1ccccc1,2.7